Tautomeric equilibria (calculated, gas phase, 298.15 K, machine-learned potential, ±1.7 kJ/mol):

{"tautomer_a": "CC(=O)NCC(O)CO", "tautomer_b": "C=C(O)NCC(O)CO", "delta_h_a_to_b_kj_per_mol": 117.8, "delta_g_a_to_b_kj_per_mol": 116.1}
{"tautomer_a": "CC(=O)NCC(O)CO", "tautomer_b": "CC(O)=NCC(O)CO", "delta_h_a_to_b_kj_per_mol": 65.7, "delta_g_a_to_b_kj_per_mol": 60.9}